**Computed geometry of C#Cc1cccc(Cl)n1, C7H4ClN (gas phase, Å, at the energy minimum)**

13
C7H4ClN
C -0.53 0.87 -3.22
C -0.39 0.59 -2.06
C -0.19 0.23 -0.68
C 0.93 -0.51 -0.31
C 1.09 -0.83 1.03
C 0.14 -0.42 1.95
C -0.94 0.32 1.46
Cl -2.14 0.85 2.58
N -1.12 0.64 0.20
H -0.67 1.12 -4.24
H 1.65 -0.81 -1.06
H 1.95 -1.40 1.36
H 0.22 -0.64 3.00

Rotational constants (GHz): 2.732, 0.949, 0.704